Bond dissociation enthalpies of CCC(Cc1cccs1)C(=O)O, calculated (gas phase, 298.15 K, ±0.5 kcal/mol)

bond  radicals formed                 bond dissociation enthalpy (kcal/mol)
C-C   CC[CH]C(=O)O + [CH2]c1cccs1     68.3
C-C   [CH2]C + O=C(O)[CH]Cc1cccs1     82.9
C-H   CCC([CH]c1cccs1)C(=O)O + [H]    85.4
C-C   [CH3] + [CH2]C(Cc1cccs1)C(=O)O  90.0
C-H   CC[C](Cc1cccs1)C(=O)O + [H]     91.1
C-C   CC[CH]Cc1cccs1 + O=[C]O         91.6
C-H   C[CH]C(Cc1cccs1)C(=O)O + [H]    98.6
C-H   [CH2]CC(Cc1cccs1)C(=O)O + [H]   101.1
C-C   [CH2]C(CC)C(=O)O + [c]1cccs1    108.6
C-O   CCC([C]=O)Cc1cccs1 + [OH]       109.0
O-H   CCC(Cc1cccs1)C([O])=O + [H]     109.3
C-H   CCC(Cc1c[c]cs1)C(=O)O + [H]     114.9
C-H   CCC(Cc1[c]ccs1)C(=O)O + [H]     115.4
C-H   CCC(Cc1cc[c]s1)C(=O)O + [H]     117.2